Conformers (calculated, isolated molecules, atoms numbered as in the SMILES, hydrogens last, machine-learned potential, ±0.004 eV)

**C=C[C@@H](O/C=C/B(O)O)P(C)C**

conformer  shape                                                                                       ΔE (eV)
1          C1-C2-C3-O4 158°; C2-C3-O4-C5 -75°; C3-O4-C5-C6 2°; C5-C6-B7-O8 2°; C6-B7-O8-H19 -180°      0.000
2          C1-C2-C3-O4 144°; C2-C3-O4-C5 -76°; C3-O4-C5-C6 1°; C5-C6-B7-O8 7°; C6-B7-O8-H19 3°         0.069
3          C1-C2-C3-O4 140°; C2-C3-O4-C5 -154°; C3-O4-C5-C6 -1°; C5-C6-B7-O8 0°; C6-B7-O8-H19 180°     0.160
4          C1-C2-C3-O4 129°; C2-C3-O4-C5 -72°; C3-O4-C5-C6 175°; C5-C6-B7-O8 -2°; C6-B7-O8-H19 179°    0.162
5          C1-C2-C3-O4 137°; C2-C3-O4-C5 -70°; C3-O4-C5-C6 179°; C5-C6-B7-O8 180°; C6-B7-O8-H19 -180°  0.189

**C=C[C@@H](O/C=C/B(O)O)SC**

conformer  shape                                                                                       ΔE (eV)
1          C1-C2-C3-O4 -8°; C2-C3-O4-C5 -79°; C3-O4-C5-C6 178°; C5-C6-B7-O8 -179°; C6-B7-O8-H18 0°     0.000
2          C1-C2-C3-O4 133°; C2-C3-O4-C5 -165°; C3-O4-C5-C6 -177°; C5-C6-B7-O8 -178°; C6-B7-O8-H18 0°  0.031
3          C1-C2-C3-O4 134°; C2-C3-O4-C5 -82°; C3-O4-C5-C6 4°; C5-C6-B7-O8 0°; C6-B7-O8-H18 180°       0.116
4          C1-C2-C3-O4 132°; C2-C3-O4-C5 -159°; C3-O4-C5-C6 -2°; C5-C6-B7-O8 0°; C6-B7-O8-H18 180°     0.119
5          C1-C2-C3-O4 133°; C2-C3-O4-C5 -159°; C3-O4-C5-C6 -6°; C5-C6-B7-O8 155°; C6-B7-O8-H18 -4°    0.160

**C=C[C@@H](O/C=C\B(O)O)SC**

conformer  shape                                                                                          ΔE (eV)
1          C1-C2-C3-O4 -1°; C2-C3-O4-C5 -170°; C3-O4-C5-C6 -160°; C5-C6-B7-O8 -180°; C6-B7-O8-H18 -180°   0.000
2          C1-C2-C3-O4 -144°; C2-C3-O4-C5 -167°; C3-O4-C5-C6 -163°; C5-C6-B7-O8 179°; C6-B7-O8-H18 -180°  0.039
3          C1-C2-C3-O4 -2°; C2-C3-O4-C5 -169°; C3-O4-C5-C6 -160°; C5-C6-B7-O8 -180°; C6-B7-O8-H18 1°      0.096

**C=C[C@@H](O/C=C/B(O)O)[N+](=O)[O-]**

conformer  shape                                                                                         ΔE (eV)
1          C1-C2-C3-O4 135°; C2-C3-O4-C5 -172°; C3-O4-C5-C6 -4°; C5-C6-B7-O8 -5°; C6-B7-O8-H19 178°      0.000
2          C1-C2-C3-O4 1°; C2-C3-O4-C5 -169°; C3-O4-C5-C6 -4°; C5-C6-B7-O8 -2°; C6-B7-O8-H19 179°        0.107
3          C1-C2-C3-O4 136°; C2-C3-O4-C5 -171°; C3-O4-C5-C6 -2°; C5-C6-B7-O8 -179°; C6-B7-O8-H19 -180°   0.110
4          C1-C2-C3-O4 135°; C2-C3-O4-C5 -173°; C3-O4-C5-C6 0°; C5-C6-B7-O8 -153°; C6-B7-O8-H19 2°       0.167
5          C1-C2-C3-O4 139°; C2-C3-O4-C5 -171°; C3-O4-C5-C6 -175°; C5-C6-B7-O8 -177°; C6-B7-O8-H19 180°  0.191

**C=C[C@@H](O/C=C/Br)C(C)=O**

conformer  shape                                                                    ΔE (eV)
1          C1-C2-C3-O4 -4°; C2-C3-O4-C5 -169°; C3-O4-C5-C6 -2°; C2-C3-C8-C9 -88°    0.000
2          C1-C2-C3-O4 -7°; C2-C3-O4-C5 -81°; C3-O4-C5-C6 8°; C2-C3-C8-C9 -99°      0.044
3          C1-C2-C3-O4 152°; C2-C3-O4-C5 -73°; C3-O4-C5-C6 1°; C2-C3-C8-C9 -92°     0.081
4          C1-C2-C3-O4 131°; C2-C3-O4-C5 -171°; C3-O4-C5-C6 1°; C2-C3-C8-C9 84°     0.123
5          C1-C2-C3-O4 132°; C2-C3-O4-C5 -67°; C3-O4-C5-C6 -171°; C2-C3-C8-C9 -89°  0.128